**Conformers, computed (isolated molecules, atoms numbered as in the SMILES, hydrogens last, from a machine-learned potential, ±0.004 eV)**

**COC(=O)[C@H]1C[C@@H]2CC[C@]23CCCC[C@H]3N1**

conformer	shape	ΔE (eV)
1	C1-O2-C3-O4 1°; O2-C3-C5-C6 80°	0.000
2	C1-O2-C3-O4 1°; O2-C3-C5-C6 -87°	0.065
3	C1-O2-C3-O4 -2°; O2-C3-C5-C6 180°	0.081
4	C1-O2-C3-O4 1°; O2-C3-C5-C6 81°	0.090

**COC(=O)[C@H]1C[C@H]2CC[C@H]2[C@H]1[C@H](O)c1cncc(O)n1**

conformer	shape	ΔE (eV)
1	C1-O2-C3-O4 0°; O2-C3-C5-C6 56°; C10-C11-C12-O13 -58°; C11-C12-O13-H35 -78°; C11-C12-C14-C15 -105°; hydrogen bond O13-H···N20 2.28 Å	0.000
2	C1-O2-C3-O4 0°; O2-C3-C5-C6 47°; C10-C11-C12-O13 53°; C11-C12-O13-H35 54°; C11-C12-C14-C15 114°; hydrogen bond O13-H···O4 1.78 Å	0.032
3	C1-O2-C3-O4 1°; O2-C3-C5-C6 19°; C10-C11-C12-O13 53°; C11-C12-O13-H35 67°; C11-C12-C14-C15 115°; hydrogen bond O13-H···O4 1.83 Å	0.037
4	C1-O2-C3-O4 0°; O2-C3-C5-C6 89°; C10-C11-C12-O13 -54°; C11-C12-O13-H35 67°; C11-C12-C14-C15 115°	0.051
5	C1-O2-C3-O4 3°; O2-C3-C5-C6 13°; C10-C11-C12-O13 77°; C11-C12-O13-H35 -150°; C11-C12-C14-C15 -40°; hydrogen bond O13-H···N20 2.05 Å	0.105

**COC(=O)[C@H]1C[C@H]2CC[C@@H]2[C@H]1[C@H](O)c1cncc(O)n1**

conformer	shape	ΔE (eV)
1	C1-O2-C3-O4 1°; O2-C3-C5-C6 100°; C10-C11-C12-O13 44°; C11-C12-O13-H35 65°; C11-C12-C14-C15 114°; hydrogen bond O13-H···O4 1.83 Å	0.000
2	C1-O2-C3-O4 -8°; O2-C3-C5-C6 163°; C10-C11-C12-O13 59°; C11-C12-O13-H35 -91°; C11-C12-C14-C15 -81°; hydrogen bond O13-H···N20 2.09 Å	0.031
3	C1-O2-C3-O4 3°; O2-C3-C5-C6 8°; C10-C11-C12-O13 -168°; C11-C12-O13-H35 -65°; C11-C12-C14-C15 -174°; hydrogen bond O13-H···O4 1.87 Å	0.095
4	C1-O2-C3-O4 -1°; O2-C3-C5-C6 124°; C10-C11-C12-O13 -66°; C11-C12-O13-H35 174°; C11-C12-C14-C15 48°	0.122

**COC(=O)[C@H]1C[C@H]2CCCC[C@H]21**

conformer	shape	ΔE (eV)
1	C1-O2-C3-O4 -1°; O2-C3-C5-C6 177°	0.000
2	C1-O2-C3-O4 -1°; O2-C3-C5-C6 22°	0.044
3	C1-O2-C3-O4 -1°; O2-C3-C5-C6 175°	0.100
4	C1-O2-C3-O4 -1°; O2-C3-C5-C6 31°	0.152

**COC(=O)[C@H]1C[C@@H]2CCCC[C@H]21**

conformer	shape	ΔE (eV)
1	C1-O2-C3-O4 -1°; O2-C3-C5-C6 -180°; C6 on C7 equatorial; C5 on C12 equatorial	0.000
2	C1-O2-C3-O4 0°; O2-C3-C5-C6 22°; C6 on C7 equatorial; C5 on C12 equatorial	0.065
3	C1-O2-C3-O4 0°; O2-C3-C5-C6 -75°; C6 on C7 equatorial; C5 on C12 equatorial	0.097
4	C1-O2-C3-O4 -1°; O2-C3-C5-C6 173°	0.175

**COC(=O)[C@H]1C[C@H]2CCCC[C@H]2[C@H](Br)[C@H]1C=O**

conformer	shape	ΔE (eV)
1	C1-O2-C3-O4 -4°; O2-C3-C5-C6 -167°; C13-C15-C16-O17 137°; C3 on C5 equatorial; C8 on C7 equatorial; C11 on C12 axial; Br14 on C13 axial; C16 on C15 axial; C6 on C7 axial; C13 on C12 equatorial	0.000
2	C1-O2-C3-O4 3°; O2-C3-C5-C6 17°; C13-C15-C16-O17 133°; C3 on C5 equatorial; C8 on C7 equatorial; C11 on C12 axial; Br14 on C13 axial; C16 on C15 axial; C6 on C7 axial; C13 on C12 equatorial	0.007
3	C1-O2-C3-O4 1°; O2-C3-C5-C6 -171°; C13-C15-C16-O17 -43°; C3 on C5 equatorial; C8 on C7 equatorial; C11 on C12 axial; Br14 on C13 axial; C16 on C15 axial; C6 on C7 axial; C13 on C12 equatorial	0.049
4	C1-O2-C3-O4 0°; O2-C3-C5-C6 172°; C13-C15-C16-O17 -4°	0.243